Calculated isomers (isolated molecules, 298.15 K):

**C7H12OS (±0.8 kJ/mol)**

isomer: ΔH relative to the lowest isomer listed (kJ/mol)
- OCC[C@@H]1C[C@H]1/C=C\S: 0.0
- OCC[C@@H]1C[C@@H]1/C=C\S: 2.7
- OCC[C@@H]1C[C@H]1/C=C/S: 7.8
- OCC[C@@H]1C[C@@H]1/C=C/S: 8.6

**C19H32O2 (±1.3 kJ/mol)**

- O[C@@H]([C@@H]1CC[C@@H]2CCCC[C@H]21)[C@@]12CCC[C@@H]1CCCCO2: 0.0
- O[C@@H]([C@H]1CC[C@@H]2CCCC[C@@H]21)[C@@]12CCC[C@@H]1CCCCO2: 12.7
- O[C@@H]([C@@H]1CC[C@H]2CCCC[C@@H]21)[C@]12CCC[C@H]1CCCCO2: 14.3
- O[C@@H]([C@@H]1CC[C@H]2CCCC[C@@H]21)[C@]12CCC[C@@H]1CCCCO2: 16.7

**C13H23NO3 (±1.1 kJ/mol)**

- CO[C@@H]1CCN[C@@]23COCC[C@]2(OC)CC[C@@H]13: 0.0
- CO[C@@H]1CCN[C@@]23COCC[C@]2(OC)CC[C@H]13: 5.7
- CO[C@@H]1CCN[C@@]23COCC[C@@]2(OC)CC[C@@H]13: 11.9
- CO[C@@H]1CCN[C@@]23COCC[C@@]2(OC)CC[C@H]13: 104.3

**C7H11F3S (±0.9 kJ/mol)**

- FC(F)(F)[C@@H]1CCCC[C@@H]1S: 0.0
- FC(F)(F)[C@@H]1CCCC[C@H]1S: 0.6

**C6H9ClOS (±0.8 kJ/mol)**

- CSCC(=O)/C=C/CCl: 0.0
- CSCC(=O)/C=C\CCl: 4.9

**C10H12N2O2 (±1 kJ/mol)**

- N#Cc1ccc([C@@H](O)[C@@H](O)CN)cc1: 0.0
- N#Cc1ccc([C@@H](O)[C@H](O)CN)cc1: 2.2

**C7H8N2O4 (±2 kJ/mol)**

- CC(=O)Oc1c[nH]c(OC(C)=O)n1: 0.0
- CC(=O)NCC(=O)OC(=O)CC#N: 1.7
- COC(=O)c1nc(NC(C)=O)co1: 34.7
- COC(=O)c1cnnc(OC)c1O: 139.9

**C8H13NO (±0.8 kJ/mol)**

- O/N=C/[C@@H]1CC[C@@H]2C[C@@H]2C1: 0.0
- O/N=C/[C@@H]1CC[C@H]2C[C@H]2C1: 0.4
- O/N=C/[C@@H]1CC[C@@H]2C[C@H]2C1: 121.5
- O/N=C/[C@@H]1CC[C@H]2C[C@@H]2C1: 124.0